## Bond lengths and angles of FC/N=C\c1ccc(C(F)(F)F)cc1, calculated (gas phase, atoms numbered as in the SMILES, hydrogens last)

bond	length (Å)
F1-C2	1.375
C2-N3	1.426
N3=C4	1.273
C4-C5	1.480
C5:C6	1.396
C6:C7	1.390
C7:C8	1.389
C8-C9	1.501
C9-F10	1.340
C9-F11	1.337
C9-F12	1.335
C8:C13	1.392
C13:C14	1.385
C14:C5	1.399

angle	value (degrees)
F1-C2-N3	108.0
C2-N3-C4	122.0
N3-C4-C5	130.4
C4-C5-C6	124.1
C4-C5-C14	117.0
C6-C5-C14	118.9
C5-C6-C7	120.5
C6-C7-C8	119.8
C7-C8-C9	120.3
C7-C8-C13	120.5
C9-C8-C13	119.2
C8-C9-F10	111.3
C8-C9-F11	111.7
C8-C9-F12	112.1